Acidities (calculated, isolated molecules, 298.15 K, ±1.9 kJ/mol)

**C#Cc1nc(O)c[nH]1**

ion formed: atom; deprotonation enthalpy (kJ/mol)
C#Cc1nc(O)c[n-]1: N; 1424.9
C#Cc1nc([O-])c[nH]1: O; 1476.0
[C-]#Cc1nc(O)c[nH]1: C; 1525.3

**C#Cc1nc(S)c[nH]1**

C#Cc1nc(S)c[n-]1: N; 1400.2
C#Cc1nc([S-])c[nH]1: S; 1433.3

**C=Cc1c[nH]c(F)n1**

C=Cc1c[n-]c(F)n1: N; 1403.1